Conformers, calculated (isolated molecules, atoms numbered as in the SMILES, hydrogens last, from a machine-learned potential, ±0.1 kcal/mol):

CC(=O)Nc1ccnc(-c2ccncc2)n1:

{"conformer": "1", "shape": "C1-C2-N4-C5 179°; C2-N4-C5-C6 1°; N8-C9-C10-C11 180°", "energy_above_the_lowest_kcal_per_mol": 0.00}
{"conformer": "2", "shape": "C1-C2-N4-C5 179°; C2-N4-C5-C6 1°; N8-C9-C10-C11 -180°", "energy_above_the_lowest_kcal_per_mol": 0.06}
{"conformer": "3", "shape": "C1-C2-N4-C5 0°; C2-N4-C5-C6 179°; N8-C9-C10-C11 -180°", "energy_above_the_lowest_kcal_per_mol": 3.39}
{"conformer": "4", "shape": "C1-C2-N4-C5 1°; C2-N4-C5-C6 -1°; N8-C9-C10-C11 0°", "energy_above_the_lowest_kcal_per_mol": 4.63}
{"conformer": "5", "shape": "C1-C2-N4-C5 177°; C2-N4-C5-C6 176°; N8-C9-C10-C11 0°", "energy_above_the_lowest_kcal_per_mol": 7.44}

C=CCC(=O)c1cccc(C#N)c1:

{"conformer": "1", "shape": "C1-C2-C3-C4 126°; C2-C3-C4-O5 96°; C3-C4-C6-C7 -176°", "energy_above_the_lowest_kcal_per_mol": 0.00}
{"conformer": "2", "shape": "C1-C2-C3-C4 -128°; C2-C3-C4-O5 -3°; C3-C4-C6-C7 -178°", "energy_above_the_lowest_kcal_per_mol": 0.01}
{"conformer": "3", "shape": "C1-C2-C3-C4 128°; C2-C3-C4-O5 4°; C3-C4-C6-C7 -3°", "energy_above_the_lowest_kcal_per_mol": 0.34}
{"conformer": "4", "shape": "C1-C2-C3-C4 126°; C2-C3-C4-O5 94°; C3-C4-C6-C7 7°", "energy_above_the_lowest_kcal_per_mol": 0.45}
{"conformer": "5", "shape": "C1-C2-C3-C4 -11°; C2-C3-C4-O5 102°; C3-C4-C6-C7 -176°", "energy_above_the_lowest_kcal_per_mol": 0.49}

FC(F)(F)c1cccnc1Cc1ccccc1:

{"conformer": "1", "shape": "F1-C2-C5-C6 -124°; N9-C10-C11-C12 81°; C10-C11-C12-C13 120°", "energy_above_the_lowest_kcal_per_mol": 0.00}
{"conformer": "2", "shape": "F1-C2-C5-C6 116°; N9-C10-C11-C12 77°; C10-C11-C12-C13 113°", "energy_above_the_lowest_kcal_per_mol": 0.04}
{"conformer": "3", "shape": "F1-C2-C5-C6 119°; N9-C10-C11-C12 69°; C10-C11-C12-C13 99°", "energy_above_the_lowest_kcal_per_mol": 0.18}

CC(=O)NC[P@@H]C(C)C:

{"conformer": "1", "shape": "C1-C2-N4-C5 177°; C2-N4-C5-P6 -104°; N4-C5-P6-C7 77°; C5-P6-C7-C8 -179°", "energy_above_the_lowest_kcal_per_mol": 0.00}
{"conformer": "2", "shape": "C1-C2-N4-C5 179°; C2-N4-C5-P6 -121°; N4-C5-P6-C7 97°; C5-P6-C7-C8 -68°", "energy_above_the_lowest_kcal_per_mol": 0.25}
{"conformer": "3", "shape": "C1-C2-N4-C5 177°; C2-N4-C5-P6 -108°; N4-C5-P6-C7 87°; C5-P6-C7-C8 45°", "energy_above_the_lowest_kcal_per_mol": 0.30}
{"conformer": "4", "shape": "C1-C2-N4-C5 -177°; C2-N4-C5-P6 90°; N4-C5-P6-C7 -166°; C5-P6-C7-C8 -75°", "energy_above_the_lowest_kcal_per_mol": 1.04}

Cc1cscc1S(C)(=O)=O:

{"conformer": "1", "shape": "C5-C6-S7-C8 104°", "energy_above_the_lowest_kcal_per_mol": 0.00}
{"conformer": "2", "shape": "C5-C6-S7-C8 -1°", "energy_above_the_lowest_kcal_per_mol": 2.53}

COc1ncnc(O[C@@H]2Nc3ccccc32)n1:

{"conformer": "1", "shape": "C1-O2-C3-N4 -179°; N6-C7-O8-C9 179°; C7-O8-C9-N10 -73°", "energy_above_the_lowest_kcal_per_mol": 0.00}
{"conformer": "2", "shape": "C1-O2-C3-N4 0°; N6-C7-O8-C9 178°; C7-O8-C9-N10 173°", "energy_above_the_lowest_kcal_per_mol": 0.10}
{"conformer": "3", "shape": "C1-O2-C3-N4 -179°; N6-C7-O8-C9 0°; C7-O8-C9-N10 175°", "energy_above_the_lowest_kcal_per_mol": 0.13}
{"conformer": "4", "shape": "C1-O2-C3-N4 0°; N6-C7-O8-C9 0°; C7-O8-C9-N10 175°", "energy_above_the_lowest_kcal_per_mol": 0.94}
{"conformer": "5", "shape": "C1-O2-C3-N4 -178°; N6-C7-O8-C9 -179°; C7-O8-C9-N10 176°", "energy_above_the_lowest_kcal_per_mol": 1.03}